## Tautomers (computed, gas phase, 298.15 K, ±0.018 eV)

tautomer A: tautomer B; ΔH (A to B) (eV); ΔG (A to B) (eV); B at equilibrium (%)
CSC1CC1=O: CSC1C=C1O; 0.912; 0.899; <1
CSC1CC1=O: CSC1=C(O)C1; 0.876; 0.853; <1
COOCC(=O)CCN: COOCC(O)=CCN; 0.326; 0.356; <1
COOCC(=O)CCN: COOC=C(O)CCN; 0.349; 0.365; <1
O=CC1CC(F)C(=O)O1: O=C1OC(=CO)CC1F; 0.219; 0.236; <1
O=CC1CC(F)C(=O)O1: OC=C1CC(F)=C(O)O1; 1.391; 1.385; <1
O=CC1CC(F)C(=O)O1: O=CC1CC(F)=C(O)O1; 1.145; 1.134; <1
[N-]=[N+]=CC(=O)CC1CC1: [N-]=[N+]=CC(O)=CC1CC1; 0.554; 0.559; <1
N#Cc1ccnc(N)c1: N#Cc1cc[nH]c(=N)c1; 0.608; 0.607; <1
CC(C)C(=O)CC(=O)O: CC(C)=C(O)C=C(O)O; 1.178; 1.146; <1
CC(C)C(=O)CC(=O)O: CC(C)C(O)=CC(=O)O; -0.122; -0.093; 97
CC(C)C(=O)CC(=O)O: CC(C)=C(O)CC(=O)O; 0.367; 0.346; <1
CC(C)C(=O)CC(=O)O: CC(C)C(=O)C=C(O)O; 0.201; 0.231; <1
CC(=O)NC1CC1C: C=C(O)NC1CC1C; 0.977; 1.024; <1
CC(=O)NC1CC1C: CC(O)=NC1CC1C; 0.496; 0.516; <1
C#CCC(C)C=O: C#CCC(C)=CO; 0.323; 0.306; <1
O=CC=CC=CO: O=CC=CCC=O; -0.074; -0.103; 98
C=CCC(C=O)CSC: C=CCC(=CO)CSC; 0.152; 0.186; <1
CC(=O)CCC(C)F: CC(O)=CCC(C)F; 0.430; 0.468; <1
CC(=O)CCC(C)F: C=C(O)CCC(C)F; 0.533; 0.559; <1
CN(C)C(=O)CCN: CN(C)C(O)=CCN; 0.866; 0.921; <1